**Enthalpies of isomers, computed (isolated molecules, 298.15 K, ±0.3 kcal/mol)**

**C16H20FN4OPS**

isomer: enthalpy above the lowest of these (kcal/mol)
CC[P@@](C)c1ncnc(F)c1[C@H](O)CS[C@H]1CCc2ncncc21: 0.0
CC[P@@](C)c1ncnc(F)c1[C@@H](O)CS[C@H]1CCc2ncncc21: 0.5
CC[P@@](C)c1ncnc(F)c1[C@H](O)CS[C@@H]1CCc2ncncc21: 0.1
CC[P@@](C)c1ncnc(F)c1[C@@H](O)CS[C@@H]1CCc2ncncc21: 1.3

**C11H12O2**

COc1ccc(/C=C\C(C)=O)cc1: 5.1
COc1ccc(/C=C/C(C)=O)cc1: 0.0